**Computed bonds broken and formed (gas phase, 298.15 K, bond dissociation enthalpies in kJ/mol, ±2 kJ/mol)**

CC(=O)c1nccc(S)n1 + water, O → O=C(O)c1nccc(S)n1 + methane, C
Broken: C-C in CC(=O)c1nccc(S)n1 362.9, O-H in water, O 496.4
Formed: C-O in O=C(O)c1nccc(S)n1 460.7, C-H in methane, C 438.0
ΔH = 859.3 - 898.7 = -39.4 kJ/mol